## Bonds broken and formed, calculated (gas phase, 298.15 K, bond dissociation enthalpies in kJ/mol, ±3 kJ/mol)

CC(=O)OC1CC(CO)CCC1=O + CCl → C + CC(=O)OC1C(=O)CCC(CO)C1Cl
Broken: H-C in CC(=O)OC1CC(CO)CCC1=O 419, C-Cl in CCl 350
Formed: H-C in C 438, C-Cl in CC(=O)OC1C(=O)CCC(CO)C1Cl 353
ΔH = 769 - 791 = -22 kJ/mol